**Calculated reaction energies (gas phase, 298.15 K, ±0.7 kcal/mol)**

reaction: reaction enthalpy (kcal/mol), ΔG (kcal/mol), log10 K
COCCC=C[N+](=O)[O-] + Cl (hydrogen chloride) -> COCCC(Cl)C[N+](=O)[O-]: -15.0, -3.6, 2.7
COCCC=C[N+](=O)[O-] + C (methane) -> C=C[N+](=O)[O-] + CCCOC: 6.0, 4.1, -3.0
CC(C)(C)c1ccc(F)nc1 + O[N+](=O)[O-] (nitric acid) -> CC(C)(C)c1cnc(F)cc1[N+](=O)[O-] + O (water): -21.3, -19.8, 14.5
CC(C)(C)c1ccc(F)nc1 + ClCl (chlorine) -> CC(C)(C)c1cnc(F)c(Cl)c1 + Cl (hydrogen chloride): -26.7, -26.0, 19.1
C#CC1CC(NC(C)=O)C(=O)O1 + [H][H] (hydrogen) -> C=CC1CC(NC(C)=O)C(=O)O1: -44.2, -35.4, 26.0
C#CC1CC(NC(C)=O)C(=O)O1 + O (water) -> C#CC1CC(N)C(=O)O1 + CC(=O)O (acetic acid): 5.5, 4.1, -3.0
O=C(OCC(F)(F)F)c1cccc(C2CC2)c1 + ClCl (chlorine) -> O=C(OCC(F)(F)F)c1ccc(Cl)c(C2CC2)c1 + Cl (hydrogen chloride): -28.9, -28.2, 20.7
O=C(OCC(F)(F)F)c1cccc(C2CC2)c1 + O[N+](=O)[O-] (nitric acid) -> O=C(OCC(F)(F)F)c1cc(C2CC2)ccc1[N+](=O)[O-] + O (water): -22.5, -20.8, 15.2